## Computed bonds broken and formed (isolated molecules, 298.15 K, bond dissociation enthalpies in kcal/mol, from a machine-learned potential, ±0.6 kcal/mol)

CC(C)(C)C1CCCCC1C(F)(F)F + Cl (hydrogen chloride) -> CCl (chloromethane) + CC(C)C1CCCCC1C(F)(F)F; broken C-C in CC(C)(C)C1CCCCC1C(F)(F)F 79.7, Cl-H in Cl (hydrogen chloride) 103.0; formed C-Cl in CCl (chloromethane) 83.6, C-H in CC(C)C1CCCCC1C(F)(F)F 94.9; ΔH 182.7 - 178.5 = 4.2 kcal/mol

CC(C)(C)C1CCCCC1C=O + ClCl (chlorine) -> CC(C)(C)Cl + O=CC1CCCCC1Cl; broken C-C in CC(C)(C)C1CCCCC1C=O 81.2, Cl-Cl in ClCl (chlorine) 57.8; formed C-Cl in CC(C)(C)Cl 85.4, C-Cl in O=CC1CCCCC1Cl 85.3; ΔH 139.0 - 170.7 = -31.7 kcal/mol